# Geometry and vibrations of CS(=O)(=O)c1[nH]ccc1C(=O)B(O)O, C6H8BNO5S, computed (gas phase, Å, at the energy minimum)

22
CS(=O)(=O)c1[nH]ccc1C(=O)B(O)O
O -3.355 -1.319 -1.547
C 1.372 -1.279 1.929
H -3.103 -3.278 -0.122
H -0.536 -2.316 1.629
S 1.712 1.495 -0.739
O 1.641 1.082 -2.103
C -0.039 -0.589 0.309
C 1.096 0.220 0.299
O -2.345 -2.718 0.067
N 1.926 -0.214 1.281
C -1.206 -0.466 -0.561
C 0.154 -1.540 1.350
B -2.362 -1.584 -0.673
O -1.371 0.528 -1.271
H -3.177 -0.469 -1.969
H 0.645 3.140 0.548
H 1.885 -1.762 2.740
O 2.984 1.830 -0.152
H 1.002 3.649 -1.130
H 2.832 0.202 1.431
H -0.372 2.539 -0.816
C 0.618 2.849 -0.498

Vibrational wavenumbers, cm⁻¹: 35, 53, 86, 104, 143, 160, 188, 204, 237, 278, 295, 328, 344, 396, 404, 443, 509, 545, 568, 604, 611, 618, 674, 697, 709, 758, 781, 793, 898, 907, 926, 985, 988, 1030, 1061, 1087, 1105, 1165, 1194, 1240, 1318, 1348, 1376, 1401, 1423, 1453, 1460, 1475, 1481, 1508, 1574, 1652, 3060, 3165, 3188, 3268, 3284, 3620, 3762, 3843
Zero-point energy: 4.266 eV
Entropy at 298.15 K (vibrations below 60 cm^-1 counted as 60): 483.5 J/(mol K)
Rotational constants (GHz): 1.061, 0.442, 0.337